Acidities, calculated (isolated molecules, 298.15 K, ±0.5 kcal/mol):

CC(C)(C)CNC(=O)OCN:

ion formed,atom,deprotonation enthalpy (kcal/mol)
CC(C)(C)C[N-]C(=O)OCN,N,356.7

CC(=O)Oc1cccnc1C(C)=O:

ion formed,atom,deprotonation enthalpy (kcal/mol)
[CH2-]C(=O)Oc1cccnc1C(C)=O,C,357.6
[CH2-]C(=O)c1ncccc1OC(C)=O,C,358.5

C=C(C)C1CCC(C=O)C1:

ion formed,atom,deprotonation enthalpy (kcal/mol)
C=C(C)C1CC[C-](C=O)C1,C,363.3

COc1cc(NC(C)=O)n[nH]1:

ion formed,atom,deprotonation enthalpy (kcal/mol)
COc1cc(NC(C)=O)n[n-]1,N,343.6
COc1cc([N-]C(C)=O)n[nH]1,N,353.7
[CH2-]C(=O)Nc1cc(OC)[nH]n1,C,371.0

CS(=O)(=O)c1ccc(C(F)(F)F)cn1:

ion formed,atom,deprotonation enthalpy (kcal/mol)
[CH2-]S(=O)(=O)c1ccc(C(F)(F)F)cn1,C,356.0

N#CC1NCCCS1:

ion formed,atom,deprotonation enthalpy (kcal/mol)
N#C[C-]1NCCCS1,C,360.6

N#CCNc1cccc(-c2ccccc2)c1:

ion formed,atom,deprotonation enthalpy (kcal/mol)
N#CC[N-]c1cccc(-c2ccccc2)c1,N,348.1
N#C[CH-]Nc1cccc(-c2ccccc2)c1,C,360.7